Heats of reaction, computed (isolated molecules, 298.15 K, from a machine-learned potential, ±2 kJ/mol)

reaction	type	reaction enthalpy (kJ/mol)	ΔG (kJ/mol)
CCN(C)C(=O)CSC + C -> CC + CSCC(=O)N(C)C	exchange of groups with methane	19	14
CCN(C)C(=O)CSC + ClCl -> CSCC(=O)N(C)C(C)Cl + Cl	chlorination of a saturated carbon	-136	-131
CCN(C)C(C)=O + ClCl -> CC(=O)N(C)C(C)Cl + Cl	chlorination of a saturated carbon	-137	-131
CCN(C)C(C)=O + C -> CC + CCN(C)C=O	exchange of groups with methane	26	24
CN(C)C(=O)CC1CC1 + [H][H] -> CC(C)CC(=O)N(C)C	opening of the three-membered ring with hydrogen	-162	-128
CN(C)C(=O)CC1CC1 + [H][H] -> CCCCC(=O)N(C)C	opening of the three-membered ring with hydrogen	-155	-123
CN(C)C(=O)CC1CO1 + ClCl -> CN(CCl)C(=O)CC1CO1 + Cl	chlorination of a saturated carbon	-132	-130
CN(C)C(=O)CC1CO1 + O -> CNC + O=C(O)CC1CO1	hydrolysis of the C(=O)-N bond	28	22
CN(C)C(=O)CCC#N + O -> CN(C)C(=O)CCC(N)=O	addition of water to the C≡N bond	-81	-30
CN(C)C(=O)CCC#N + ClCl -> CN(CCl)C(=O)CCC#N + Cl	chlorination of a saturated carbon	-128	-124
CN(C)C(=O)CCCl -> C=CC(=O)N(C)C + Cl	loss of hydrogen chloride	67	23
CN(C)C(=O)CCCl + C -> CC(=O)N(C)C + CCCl	exchange of groups with methane	11	3
CN(C)C(=O)CCO + ClCl -> CN(C)C(=O)CC(O)Cl + Cl	chlorination of a saturated carbon	-144	-140
CN(C)C(=O)CCO -> CN(C)C(=O)CC=O + [H][H]	loss of hydrogen from the alcohol	89	49
CN(C)C(=O)CCl + C -> CCCl + CN(C)C=O	exchange of groups with methane	8	2
CN(C)C(=O)CCl + C -> CC(=O)N(C)C + CCl	exchange of groups with methane	3	-3
CN(C)C(=O)CN + ClCl -> CN(C)C(=O)C(N)Cl + Cl	chlorination of a saturated carbon	-140	-133
CN(C)C(=O)CN + O -> CNC + NCC(=O)O	hydrolysis of the C(=O)-N bond	24	23
CN(CBr)C(=O)CO + C -> CC(=O)N(C)CBr + CO	exchange of groups with methane	25	15
CN(CBr)C(=O)CO + ClCl -> O=C(CO)N(CCl)CBr + Cl	chlorination of a saturated carbon	-117	-113
CN(CC#N)C(=O)CF + ClCl -> CN(CC#N)C(=O)C(F)Cl + Cl	chlorination of a saturated carbon	-118	-114
CN(CC#N)C(=O)CF + C -> CC#N + CN(C)C(=O)CF	exchange of groups with methane	-4	-11
CN(CC#N)C(=O)CN + C -> CC#N + CN(C)C(=O)CN	exchange of groups with methane	-1	-9
CN(CC#N)C(=O)CN + ClCl -> N#CCN(CCl)C(=O)CN + Cl	chlorination of a saturated carbon	-123	-117